**Bond strengths, computed (isolated molecules, 298.15 K, from a machine-learned potential, ±0.5 kcal/mol)**

C#CC(C)CCC(N)=O:

bond	radicals formed	bond dissociation enthalpy (kcal/mol)
C-H	[C]#CC(C)CCC(N)=O + hydrogen atom, [H]	132.7
C-C	[C]#C + C[CH]CCC(N)=O	125.2
N-H	C#CC(C)CCC([NH])=O + hydrogen atom, [H]	112.2
C-H	C#CC([CH2])CCC(N)=O + hydrogen atom, [H]	102.7
C-H	C#CC(C)[CH]CC(N)=O + hydrogen atom, [H]	101.4
C-N	C#CC(C)CC[C]=O + amino radical, [NH2]	99.1
C-H	C#CC(C)C[CH]C(N)=O + hydrogen atom, [H]	94.9
C-C	C#CC([CH2])C + [CH2]C(N)=O	88.8
C-C	C#CC(C)C[CH2] + N[C]=O	88.5
C-H	C#C[C](C)CCC(N)=O + hydrogen atom, [H]	87.3
C-C	C#C[CH]CCC(N)=O + methyl radical, [CH3]	79.3
C-C	C#C[CH]C + [CH2]CC(N)=O	79.0

N#Cc1coc(C#N)n1:

bond	radicals formed	bond dissociation enthalpy (kcal/mol)
C-C	[C]#N + N#Cc1n[c]co1	135.3
C-C	N#Cc1co[c]n1 + [C]#N	132.0
C-H	N#Cc1[c]oc(C#N)n1 + hydrogen atom, [H]	123.5

CCNCC(C)(C)C:

bond	radicals formed	bond dissociation enthalpy (kcal/mol)
C-H	[CH2]C(C)(C)CNCC + hydrogen atom, [H]	101.7
C-H	[CH2]CNCC(C)(C)C + hydrogen atom, [H]	101.6
N-H	CC[N]CC(C)(C)C + hydrogen atom, [H]	93.0
C-H	CCN[CH]C(C)(C)C + hydrogen atom, [H]	92.3
C-H	C[CH]NCC(C)(C)C + hydrogen atom, [H]	91.9
C-C	CCNC[C](C)C + methyl radical, [CH3]	87.3
C-N	CC[NH] + [CH2]C(C)(C)C	83.0
C-C	methyl radical, [CH3] + [CH2]NCC(C)(C)C	82.2
C-N	ethyl radical, [CH2]C + CC(C)(C)C[NH]	81.3
C-C	[CH2]NCC + tert-butyl radical, C[C](C)C	79.2

CC(C)C(C)(C)CBr:

bond	radicals formed	bond dissociation enthalpy (kcal/mol)
C-H	[CH2]C(C)(CBr)C(C)C + hydrogen atom, [H]	101.9
C-H	[CH2]C(C)C(C)(C)CBr + hydrogen atom, [H]	101.0
C-H	CC(C)C(C)(C)[CH]Br + hydrogen atom, [H]	98.7
C-H	C[C](C)C(C)(C)CBr + hydrogen atom, [H]	96.7
C-C	C[C](C)C(C)C + [CH2]Br	86.6
C-C	methyl radical, [CH3] + C[CH]C(C)(C)CBr	86.5
C-C	C[C](CBr)C(C)C + methyl radical, [CH3]	81.3
C-C	isopropyl radical, C[CH]C + C[C](C)CBr	78.3
C-Br	[CH2]C(C)(C)C(C)C + bromine atom, [Br]	71.9

propargyloxirane, C#CCC1CO1:

bond	radicals formed	bond dissociation enthalpy (kcal/mol)
C-H	[C]#CCC1CO1 + hydrogen atom, [H]	133.5
C-C	[C]#C + [CH2]C1CO1	122.3
C-H	C#CCC1[CH]O1 + hydrogen atom, [H]	104.2
C-H	C#CC[C]1CO1 + hydrogen atom, [H]	103.9
C-H	C#C[CH]C1CO1 + hydrogen atom, [H]	87.7
C-C	C#C[CH2] + [CH]1CO1	84.6

CSC1CC1B(O)O:

bond	radicals formed	bond dissociation enthalpy (kcal/mol)
B-O	CSC1CC1[B]O + hydroxyl radical, [OH]	150.9
O-H	CSC1CC1B([O])O + hydrogen atom, [H]	116.2
C-B	CSC1[CH]C1 + O[B]O	116.2
C-H	CSC1[CH]C1B(O)O + hydrogen atom, [H]	112.3
C-H	CSC1C[C]1B(O)O + hydrogen atom, [H]	104.1
C-H	CS[C]1CC1B(O)O + hydrogen atom, [H]	100.1
C-H	[CH2]SC1CC1B(O)O + hydrogen atom, [H]	96.0
C-S	C[S] + OB(O)C1[CH]C1	84.0
C-S	methyl radical, [CH3] + OB(O)C1CC1[S]	72.2

C=CCC(C)CC1CC1:

bond	radicals formed	bond dissociation enthalpy (kcal/mol)
C-H	[CH]=CCC(C)CC1CC1 + hydrogen atom, [H]	111.1
C-H	C=CCC(C)CC1[CH]C1 + hydrogen atom, [H]	108.7
C-H	C=[C]CC(C)CC1CC1 + hydrogen atom, [H]	107.6
C-H	C=CCC(C)C[C]1CC1 + hydrogen atom, [H]	105.6
C-H	[CH2]C(CC=C)CC1CC1 + hydrogen atom, [H]	101.7
C-C	vinyl radical, [CH]=C + [CH2]C(C)CC1CC1	100.8
C-C	[CH2]C(C)CC=C + [CH]1CC1	98.3
C-H	C=CC[C](C)CC1CC1 + hydrogen atom, [H]	97.3
C-H	C=CCC(C)[CH]C1CC1 + hydrogen atom, [H]	97.2
C-C	C=CC[CH]CC1CC1 + methyl radical, [CH3]	89.0
C-C	C=CC[CH]C + [CH2]C1CC1	85.4
C-H	C=C[CH]C(C)CC1CC1 + hydrogen atom, [H]	85.4
C-C	allyl radical, [CH2]C=C + C[CH]CC1CC1	73.4

NCC=C(O)CN:

bond	radicals formed	bond dissociation enthalpy (kcal/mol)
C-O	NC[C]=CCN + hydroxyl radical, [OH]	114.5
C-H	NC[C]=C(O)CN + hydrogen atom, [H]	113.7
N-H	[NH]CC=C(O)CN + hydrogen atom, [H]	100.2
N-H	[NH]CC(O)=CCN + hydrogen atom, [H]	100.2
C-C	[CH2]N + [CH]=C(O)CN	99.3
C-C	NCC=[C]O + [CH2]N	95.8
O-H	NCC=C([O])CN + hydrogen atom, [H]	87.1
C-H	N[CH]C=C(O)CN + hydrogen atom, [H]	82.2
C-H	N[CH]C(O)=CCN + hydrogen atom, [H]	79.9
C-N	[CH2]C(O)=CCN + amino radical, [NH2]	73.4
C-N	amino radical, [NH2] + [CH2]C=C(O)CN	71.9